# Computed reaction enthalpies from bond strengths (gas phase, 298.15 K, bond dissociation enthalpies in kJ/mol, ±3 kJ/mol)

CC(C)(C)C1C=C1c1ccc(C(F)(F)F)cc1 + O (water) -> OC1C=C1c1ccc(C(F)(F)F)cc1 + CC(C)C (isobutane)
Broken: C-C in CC(C)(C)C1C=C1c1ccc(C(F)(F)F)cc1 364.8, O-H in O (water) 496.4
Formed: C-O in OC1C=C1c1ccc(C(F)(F)F)cc1 408.0, C-H in CC(C)C (isobutane) 404.9
ΔH = 861.2 - 812.9 = 48.3 kJ/mol

NC(=O)C1CCN([N+](=O)[O-])CC1 + Cl (hydrogen chloride) -> NC(=O)Cl + O=[N+]([O-])N1CCCCC1
Broken: C-C in NC(=O)C1CCN([N+](=O)[O-])CC1 358.1, Cl-H in Cl (hydrogen chloride) 431.1
Formed: C-Cl in NC(=O)Cl 353.2, C-H in O=[N+]([O-])N1CCCCC1 414.4
ΔH = 789.2 - 767.6 = 21.6 kJ/mol